# Computed deprotonation enthalpies of COC(C)(O)C(F)(F)F (gas phase, 298.15 K, ±0.5 kcal/mol)

ion formed: atom; deprotonation enthalpy (kcal/mol)
COC(C)([O-])C(F)(F)F: O; 350.0